Calculated reaction energies (gas phase, 298.15 K, from a machine-learned potential, ±3 kJ/mol):

| reaction | ΔH (kJ/mol) | ΔG (kJ/mol) |
| --- | --- | --- |
| O=CCc1cccc(C2CO2)c1 + chlorine (ClCl) ⇌ O=CCc1cccc(C2OC2Cl)c1 + hydrogen chloride (Cl) | -128 | -126 |
| O=CCc1cccc(C2CO2)c1 + methanol (CO) ⇌ COC(O)Cc1cccc(C2CO2)c1 | -57 | 0 |
| O=CCc1cccc(C2CO2)c1 + water (O) ⇌ O=CCc1cccc(C(O)CO)c1 | -90 | -45 |
| O=CCc1cccc(C2CO2)c1 + methylamine (CN) ⇌ CN=CCc1cccc(C2CO2)c1 + water (O) | -22 | -15 |